Calculated reaction energies (isolated molecules, 298.15 K, ±0.9 kcal/mol)

reaction,type,ΔH (kcal/mol)
CP(C)(=O)Cc1ccc(C(F)(F)F)cc1 + chlorine (ClCl) = CP(C)(=O)Cc1ccc(C(F)(F)F)cc1Cl + hydrogen chloride (Cl),chlorination of the aromatic ring,-29.3